Geometry and vibrations, calculated (gas phase, Å, at the energy minimum):

**c1ccc(COc2ccc3ccccc3c2)cc1, C17H14O**

Frequencies (harmonic, cm-1): 27, 31, 39, 103, 154, 182, 202, 239, 298, 335, 389, 408, 409, 442, 470, 480, 514, 532, 542, 620, 626, 645, 654, 705, 711, 746, 757, 773, 785, 817, 824, 854, 862, 883, 910, 926, 965, 970, 979, 991, 994, 1008, 1018, 1040, 1046, 1051, 1073, 1107, 1141, 1158, 1167, 1173, 1196, 1202, 1227, 1244, 1282, 1291, 1301, 1325, 1354, 1387, 1398, 1404, 1431, 1478, 1487, 1499, 1512, 1533, 1553, 1628, 1635, 1647, 1655, 1678, 3028, 3096, 3164, 3171, 3174, 3179, 3183, 3191, 3191, 3200, 3203, 3205, 3205, 3209
Zero-point energy: 685 kJ/mol
Entropy at 298.15 K (vibrations below 60 cm^-1 counted as 60): 488.1 J/(mol K)
Rotational constants (GHz): 0.792, 0.252, 0.217

32
c1ccc(COc2ccc3ccccc3c2)cc1 C17H14O
H 1.3430 0.4215 5.5039
H 0.5139 -1.9643 2.0398
H -4.3285 -1.8226 -2.2629
H -1.4730 1.3725 -2.1258
H 1.8062 3.4141 1.8172
H -3.8146 0.5836 -2.0033
C -3.3061 -1.4773 -2.3196
H -2.4898 -3.4380 -2.6379
C 1.3359 1.3446 2.2280
H 0.9993 0.0853 -3.6223
H 1.7187 2.3931 4.0721
C 0.9038 -0.8976 3.8482
C 1.4566 1.4386 3.6341
H 0.7393 -1.7587 4.4806
C 0.9943 0.1009 1.6413
H 0.5844 -0.9590 -0.1905
C -0.9582 -1.9374 -2.5914
H -0.1540 -2.6471 -2.7432
C -2.2734 -2.3844 -2.5299
C 1.2469 0.3412 4.4305
C 0.8715 -0.0066 0.2305
C 1.0911 1.0937 -0.5586
C 1.4277 2.3421 0.0218
C 0.7788 -1.0145 2.4866
C -0.6649 -0.5826 -2.4548
O 1.0197 1.1146 -1.9195
C -1.7016 0.3224 -2.2451
H 1.4490 -0.8844 -2.2170
H 1.5911 3.1826 -0.6375
C 0.7631 -0.1127 -2.5777
C 1.5461 2.4607 1.3767
C -3.0163 -0.1246 -2.1743

**O=C(/C=C(/O)F)CF, C4H4F2O2**

Frequencies (harmonic, cm-1): 51, 77, 150, 158, 229, 329, 389, 498, 523, 567, 640, 689, 826, 921, 981, 1022, 1090, 1163, 1217, 1267, 1353, 1389, 1448, 1484, 1700, 1778, 3075, 3135, 3253, 3821
Zero-point energy: 211 kJ/mol
Entropy at 298.15 K (vibrations below 60 cm^-1 counted as 60): 377.0 J/(mol K)
Rotational constants (GHz): 3.842, 1.215, 0.928

12
O=C(/C=C(/O)F)CF C4H4F2O2
F -1.1619 2.0718 -0.5866
F 1.1555 -2.1775 0.5328
H -1.7456 1.6540 -2.6253
H 0.0194 -0.9495 -1.0905
O -1.2982 0.8327 -2.3981
H 2.0464 -0.8018 1.7044
O 0.1515 1.0301 1.5692
C -0.1728 -0.0505 -0.5305
C -0.8544 0.9209 -1.1495
H 0.5139 -1.4699 2.3072
C 1.0461 -1.1255 1.4224
C 0.3001 0.0652 0.8447